# Computed reaction energies (gas phase, 298.15 K, ±3 kJ/mol)

reaction: type | reaction enthalpy (kJ/mol) | ΔG (kJ/mol)
Cc1cccc(C)c1 + chlorine (ClCl) -> Cc1ccc(Cl)c(C)c1 + hydrogen chloride (Cl): chlorination of the aromatic ring | -127 | -123
Cc1cccc(C)c1 + nitric acid (O[N+](=O)[O-]) -> Cc1ccc([N+](=O)[O-])c(C)c1 + water (O): nitration of the aromatic ring with nitric acid | -123 | -114
Cc1cccc(C)c1 + nitric acid (O[N+](=O)[O-]) -> Cc1cccc(C)c1[N+](=O)[O-] + water (O): nitration of the aromatic ring with nitric acid | -119 | -107
Cc1cccc(C)c1 + chlorine (ClCl) -> Cc1cc(C)cc(Cl)c1 + hydrogen chloride (Cl): chlorination of the aromatic ring | -125 | -123